## Calculated effects of one substituent (isolated molecules, 298.15 K, ±0.5 kcal/mol)

### Bond dissociation enthalpy

substituent	molecule	product	bond dissociation enthalpy (kcal/mol)
phenyl	CC(CCc1ccccc1)N[N+](=O)[O-]	CC(C[CH]c1ccccc1)N[N+](=O)[O-] + [H]	88.2
methylthio	CSCCC(C)N[N+](=O)[O-]	CS[CH]CC(C)N[N+](=O)[O-] + [H]	91.9
dimethylamino	CC(CCN(C)C)N[N+](=O)[O-]	CC(C[CH]N(C)C)N[N+](=O)[O-] + [H]	93.4
mercapto	CC(CCS)N[N+](=O)[O-]	CC(C[CH]S)N[N+](=O)[O-] + [H]	93.6
methoxy	COCCC(C)N[N+](=O)[O-]	CO[CH]CC(C)N[N+](=O)[O-] + [H]	95.6
methoxycarbonyl	COC(=O)CCC(C)N[N+](=O)[O-]	COC(=O)[CH]CC(C)N[N+](=O)[O-] + [H]	95.8
methyl	CCCC(C)N[N+](=O)[O-]	C[CH]CC(C)N[N+](=O)[O-] + [H]	98.7
H	CCC(C)N[N+](=O)[O-]	[CH2]CC(C)N[N+](=O)[O-] + [H]	101.3

### Deprotonation enthalpy

substituent	molecule	product	deprotonation enthalpy (kcal/mol)
nitro	CC(C)c1ccc([N+](=O)[O-])[nH]1	CC(C)c1ccc([N+](=O)[O-])[n-]1	335.9
methylsulfonyl	CC(C)c1ccc(S(C)(=O)=O)[nH]1	CC(C)c1ccc(S(C)(=O)=O)[n-]1	337.6
cyano	CC(C)c1ccc(C#N)[nH]1	CC(C)c1ccc(C#N)[n-]1	338.0
carboxy	CC(C)c1ccc(C(=O)O)[nH]1	CC(C)c1ccc(C(=O)O)[n-]1	338.6
trifluoromethyl	CC(C)c1ccc(C(F)(F)F)[nH]1	CC(C)c1ccc(C(F)(F)F)[n-]1	342.6
formyl	CC(C)c1ccc(C=O)[nH]1	CC(C)c1ccc(C=O)[n-]1	344.0
carbamoyl	CC(C)c1ccc(C(N)=O)[nH]1	CC(C)c1ccc(C(N)=O)[n-]1	344.1
acetoxy	CC(=O)Oc1ccc(C(C)C)[nH]1	CC(=O)Oc1ccc(C(C)C)[n-]1	344.2
bromo	CC(C)c1ccc(Br)[nH]1	CC(C)c1ccc(Br)[n-]1	344.8
chloro	CC(C)c1ccc(Cl)[nH]1	CC(C)c1ccc(Cl)[n-]1	345.7
acetyl	CC(=O)c1ccc(C(C)C)[nH]1	CC(=O)c1ccc(C(C)C)[n-]1	346.1
fluoro	CC(C)c1ccc(F)[nH]1	CC(C)c1ccc(F)[n-]1	346.4
acetamido	CC(=O)Nc1ccc(C(C)C)[nH]1	CC(=O)Nc1ccc(C(C)C)[n-]1	346.5
phenyl	CC(C)c1ccc(-c2ccccc2)[nH]1	CC(C)c1ccc(-c2ccccc2)[n-]1	347.2
methoxycarbonyl	COC(=O)c1ccc(C(C)C)[nH]1	COC(=O)c1ccc(C(C)C)[n-]1	348.4
ethynyl	C#Cc1ccc(C(C)C)[nH]1	C#Cc1ccc(C(C)C)[n-]1	348.7
mercapto	CC(C)c1ccc(S)[nH]1	CC(C)c1ccc(S)[n-]1	349.5
hydroxymethyl	CC(C)c1ccc(CO)[nH]1	CC(C)c1ccc(CO)[n-]1	349.5
methylthio	CSc1ccc(C(C)C)[nH]1	CSc1ccc(C(C)C)[n-]1	350.2
hydroxy	CC(C)c1ccc(O)[nH]1	CC(C)c1ccc(O)[n-]1	350.6
vinyl	C=Cc1ccc(C(C)C)[nH]1	C=Cc1ccc(C(C)C)[n-]1	351.6
methoxy	COc1ccc(C(C)C)[nH]1	COc1ccc(C(C)C)[n-]1	352.8
benzyl	CC(C)c1ccc(Cc2ccccc2)[nH]1	CC(C)c1ccc(Cc2ccccc2)[n-]1	352.8
aminomethyl	CC(C)c1ccc(CN)[nH]1	CC(C)c1ccc(CN)[n-]1	353.6
dimethylamino	CC(C)c1ccc(N(C)C)[nH]1	CC(C)c1ccc(N(C)C)[n-]1	353.8
tert-butyl	CC(C)c1ccc(C(C)(C)C)[nH]1	CC(C)c1ccc(C(C)(C)C)[n-]1	353.9
cyclopropyl	CC(C)c1ccc(C2CC2)[nH]1	CC(C)c1ccc(C2CC2)[n-]1	354.2
isopropyl	CC(C)c1ccc(C(C)C)[nH]1	CC(C)c1ccc(C(C)C)[n-]1	355.0
amino	CC(C)c1ccc(N)[nH]1	CC(C)c1ccc(N)[n-]1	355.6
ethyl	CCc1ccc(C(C)C)[nH]1	CCc1ccc(C(C)C)[n-]1	355.9
H	CC(C)c1ccc[nH]1	CC(C)c1ccc[n-]1	356.9
methyl	Cc1ccc(C(C)C)[nH]1	Cc1ccc(C(C)C)[n-]1	357.1